(Cu2O)2 clusters (±0.05 eV), calculated

isomer,shape,neighbours per atom,relative energy (eV)
A,long,1.7,0.0
B,long,1.7,0.1
C,flat,2.0,0.2
D,flattened,1.7,0.3
E,long,2.0,0.3

Isomer A (Å):
atom,x,y,z
O,0.816,0.294,-1.216
Cu,-0.694,1.015,-0.649
Cu,-1.801,-1.147,0.248
Cu,0.266,-1.294,-0.688
Cu,0.180,-2.991,1.429
O,-0.753,-2.736,-0.060

Neighbours:
Cu: 3 with 1 O, 1 with 2 O
O: 1 with 2 Cu, 1 with 3 Cu

Isomer B (Å):
6
Cu4O2
Cu      0.308      0.600     -0.130
O      -0.714     -0.413      0.888
O       1.532      1.616     -1.093
Cu      0.794      0.827     -2.560
Cu      0.334      2.973     -0.911
Cu     -2.234     -0.197      0.055

Neighbours:
Cu: 3 with 1 O, 1 with 2 O
O: 1 with 2 Cu, 1 with 3 Cu

Isomer C (Å):
Cu (0.96, 2.11, 1.42); O (-1.95, -0.66, 0.69); Cu (0.73, 0.75, -0.47); O (0.22, -0.43, -1.69); Cu (-1.18, -1.03, -0.83); Cu (-0.80, 0.58, 1.22)

Neighbours:
Cu: 2 with 1 Cu and 1 O, 1 with 2 Cu, 1 with 2 O
O: 2 with 2 Cu